Computed reaction thermochemistry (isolated molecules, 298.15 K, machine-learned potential, ±4 kJ/mol)

reaction: type; reaction enthalpy (kJ/mol)
CS(=O)(=O)c1c[nH]c2cc(CO)ccc12 + chlorine (ClCl) = CS(=O)(=O)c1c[nH]c2cc(CO)cc(Cl)c12 + hydrogen chloride (Cl): chlorination of the aromatic ring; -111.5
CS(=O)(=O)c1c[nH]c2cc(CO)ccc12 + nitric acid (O[N+](=O)[O-]) = CS(=O)(=O)c1c[nH]c2c([N+](=O)[O-])c(CO)ccc12 + water (O): nitration of the aromatic ring with nitric acid; -128.0
CS(=O)(=O)c1c[nH]c2cc(CO)ccc12 + chlorine (ClCl) = CS(=O)(=O)c1c(Cl)[nH]c2cc(CO)ccc12 + hydrogen chloride (Cl): chlorination of the aromatic ring; -103.3
CS(=O)(=O)c1c[nH]c2cc(CO)ccc12 + nitric acid (O[N+](=O)[O-]) = CS(=O)(=O)c1c[nH]c2cc(CO)cc([N+](=O)[O-])c12 + water (O): nitration of the aromatic ring with nitric acid; -107.2
CC(C)c1ccc2cc(C#N)oc2c1 + nitric acid (O[N+](=O)[O-]) = CC(C)c1ccc2c([N+](=O)[O-])c(C#N)oc2c1 + water (O): nitration of the aromatic ring with nitric acid; -95.4
CC(C)c1ccc2cc(C#N)oc2c1 + methane (C) = hydrogen cyanide (C#N) + Cc1cc2ccc(C(C)C)cc2o1: exchange of groups with methane; 13.0
CC(C)c1ccc2cc(C#N)oc2c1 + chlorine (ClCl) = CC(C)c1cc(Cl)c2cc(C#N)oc2c1 + hydrogen chloride (Cl): chlorination of the aromatic ring; -122.1
CC(C)c1ccc2cc(C#N)oc2c1 + methane (C) = propane (CCC) + Cc1ccc2cc(C#N)oc2c1: exchange of groups with methane; 16.4
CN(C)c1ccc2nc(C#N)[nH]c2c1 + chlorine (ClCl) = CN(C)c1cc(Cl)c2nc(C#N)[nH]c2c1 + hydrogen chloride (Cl): chlorination of the aromatic ring; -116.8
CN(C)c1ccc2nc(C#N)[nH]c2c1 + methane (C) = hydrogen cyanide (C#N) + Cc1nc2ccc(N(C)C)cc2[nH]1: exchange of groups with methane; 11.2
CN(C)c1ccc2nc(C#N)[nH]c2c1 + nitric acid (O[N+](=O)[O-]) = CN(C)c1cc([N+](=O)[O-])c2nc(C#N)[nH]c2c1 + water (O): nitration of the aromatic ring with nitric acid; -104.5
CN(C)c1ccc2nc(C#N)[nH]c2c1 + nitric acid (O[N+](=O)[O-]) = CN(C)c1cc2[nH]c(C#N)nc2cc1[N+](=O)[O-] + water (O): nitration of the aromatic ring with nitric acid; -99.4
COC(=O)CNC(=O)OCCc1ccccc1 + methane (C) = CNC(=O)OCCc1ccccc1 + methyl acetate (COC(C)=O): exchange of groups with methane; 15.5
COC(=O)CNC(=O)OCCc1ccccc1 + nitric acid (O[N+](=O)[O-]) = COC(=O)CNC(=O)OCCc1cccc([N+](=O)[O-])c1 + water (O): nitration of the aromatic ring with nitric acid; -131.4
COC(=O)CNC(=O)OCCc1ccccc1 + water (O) = COC(=O)CNC(=O)O + (2-hydroxyethyl)benzene (OCCc1ccccc1): hydrolysis of the C(=O)-O bond; 14.9
COC(=O)CNC(=O)OCCc1ccccc1 + methane (C) = CCOC(=O)NCC(=O)OC + toluene (Cc1ccccc1): exchange of groups with methane; 13.6
COC(=O)c1[nH]ncc1C + chlorine (ClCl) = COC(=O)c1[nH]nc(Cl)c1C + hydrogen chloride (Cl): chlorination of the aromatic ring; -117.2
COC(=O)c1[nH]ncc1C + nitric acid (O[N+](=O)[O-]) = COC(=O)c1[nH]nc([N+](=O)[O-])c1C + water (O): nitration of the aromatic ring with nitric acid; -107.9
COC(=O)c1[nH]ncc1C + methane (C) = methyl formate (COC=O) + Cc1cn[nH]c1C: exchange of groups with methane; 43.1
COC(=O)c1[nH]ncc1C + water (O) = methanol (CO) + Cc1cn[nH]c1C(=O)O: hydrolysis of the C(=O)-O bond; 21.4
CC(C)C(N)(C#N)CC1CC1 + chlorine (ClCl) = CC(C)C(N)(C#N)C(Cl)C1CC1 + hydrogen chloride (Cl): chlorination of a saturated carbon; -122.1
CC(C)C(N)(C#N)CC1CC1 + hydrogen ([H][H]) = CCCCC(N)(C#N)C(C)C: opening of the three-membered ring with hydrogen; -146.8
CC(C)C(N)(C#N)CC1CC1 + methane (C) = isobutane (CC(C)C) + N#CC(N)CC1CC1: exchange of groups with methane; 23.9
CC(C)C(N)(C#N)CC1CC1 + hydrogen ([H][H]) = CC(C)CC(N)(C#N)C(C)C: opening of the three-membered ring with hydrogen; -146.8
C#Cc1cc(C(C)(C)C)cc(C(F)(F)F)n1 + nitric acid (O[N+](=O)[O-]) = C#Cc1nc(C(F)(F)F)cc(C(C)(C)C)c1[N+](=O)[O-] + water (O): nitration of the aromatic ring with nitric acid; -79.9
C#Cc1cc(C(C)(C)C)cc(C(F)(F)F)n1 + nitric acid (O[N+](=O)[O-]) = C#Cc1cc(C(C)(C)C)c([N+](=O)[O-])c(C(F)(F)F)n1 + water (O): nitration of the aromatic ring with nitric acid; -66.2
C#Cc1cc(C(C)(C)C)cc(C(F)(F)F)n1 + chlorine (ClCl) = C#Cc1cc(C(C)(C)CCl)cc(C(F)(F)F)n1 + hydrogen chloride (Cl): chlorination of a saturated carbon; -116.3
C#Cc1cc(C(C)(C)C)cc(C(F)(F)F)n1 + chlorine (ClCl) = C#Cc1nc(C(F)(F)F)cc(C(C)(C)C)c1Cl + hydrogen chloride (Cl): chlorination of the aromatic ring; -98.2
O=C(Cc1ccccc1)NC[N+](=O)[O-] + water (O) = NC[N+](=O)[O-] + carboxymethylbenzene (O=C(O)Cc1ccccc1): hydrolysis of the C(=O)-N bond; 26.0
O=C(Cc1ccccc1)NC[N+](=O)[O-] + chlorine (ClCl) = O=C(Cc1ccccc1Cl)NC[N+](=O)[O-] + hydrogen chloride (Cl): chlorination of the aromatic ring; -123.7
O=C(Cc1ccccc1)NC[N+](=O)[O-] + 3 hydrogen ([H][H]) = NCNC(=O)Cc1ccccc1 + 2 water (O): reduction of the nitro group with hydrogen; -443.3
O=C(Cc1ccccc1)NC[N+](=O)[O-] + nitric acid (O[N+](=O)[O-]) = O=C(Cc1ccc([N+](=O)[O-])cc1)NC[N+](=O)[O-] + water (O): nitration of the aromatic ring with nitric acid; -122.4
OCOCn1cnnn1 + chlorine (ClCl) = OCOCn1nnnc1Cl + hydrogen chloride (Cl): chlorination of the aromatic ring; -102.4
OCOCn1cnnn1 + chlorine (ClCl) = OC(Cl)OCn1cnnn1 + hydrogen chloride (Cl): chlorination of a saturated carbon; -130.8
OCOCn1cnnn1 = O=COCn1cnnn1 + hydrogen ([H][H]): loss of hydrogen from the alcohol; 25.4
OCOCn1cnnn1 + chlorine (ClCl) = OCOC(Cl)n1cnnn1 + hydrogen chloride (Cl): chlorination of a saturated carbon; -114.0
C=CCC(N)(C#N)C(=C)C + water (O) = C=CCC(N)(C#N)C(C)CO: addition of water to the C=C bond; -37.8
C=CCC(N)(C#N)C(=C)C + bromine (BrBr) = C=CCC(N)(C#N)C(C)(Br)CBr: addition of bromine to the C=C bond; -105.3
C=CCC(N)(C#N)C(=C)C + hydrogen bromide (Br) = C=CCC(N)(C#N)C(C)(C)Br: addition of hydrogen bromide to the C=C bond; -75.3
C=CCC(N)(C#N)C(=C)C + hydrogen ([H][H]) = C=CCC(N)(C#N)C(C)C: hydrogenation of the C=C bond; -124.6
CN(C)C(OC(=O)c1nnno1)C(=O)O + chlorine (ClCl) = CN(C)C(Cl)(OC(=O)c1nnno1)C(=O)O + hydrogen chloride (Cl): chlorination of a saturated carbon; -99.7
CN(C)C(OC(=O)c1nnno1)C(=O)O + methane (C) = CC(OC(=O)c1nnno1)N(C)C + formic acid (O=CO): exchange of groups with methane; 9.1
CN(C)C(OC(=O)c1nnno1)C(=O)O + methane (C) = acetic acid (CC(=O)O) + CN(C)COC(=O)c1nnno1: exchange of groups with methane; -5.5
CN(C)C(OC(=O)c1nnno1)C(=O)O + methylamine (CN) = CNC(=O)C(OC(=O)c1nnno1)N(C)C + water (O): condensation of the acid with methylamine; -46.6
CC(=O)CC(=O)Nc1cccc(N)c1 + methanol (CO) = COC(C)(O)CC(=O)Nc1cccc(N)c1: addition of methanol to the carbonyl group; -46.3
CC(=O)CC(=O)Nc1cccc(N)c1 + water (O) = CC(=O)CC(=O)O + Nc1cccc(N)c1: hydrolysis of the C(=O)-N bond; 22.7
CC(=O)CC(=O)Nc1cccc(N)c1 + nitric acid (O[N+](=O)[O-]) = CC(=O)CC(=O)Nc1ccc([N+](=O)[O-])c(N)c1 + water (O): nitration of the aromatic ring with nitric acid; -141.4
CC(=O)CC(=O)Nc1cccc(N)c1 + chlorine (ClCl) = CC(=O)C(Cl)C(=O)Nc1cccc(N)c1 + hydrogen chloride (Cl): chlorination of a saturated carbon; -102.6